Conformers, calculated (isolated molecules, atoms numbered as in the SMILES, hydrogens last, machine-learned potential, ±0.004 eV)

**C=CO[C@H](/C=C/c1ccc(N)cc1)[S@](C)=O**

conformer	shape	energy above the lowest (eV)
1	C1-C2-O3-C4 -180°; C2-O3-C4-C5 -162°; O3-C4-C5-C6 -4°; C5-C6-C7-C8 -1°; C9-C10-N11-H25 158°	0.000
2	C1-C2-O3-C4 9°; C2-O3-C4-C5 -86°; O3-C4-C5-C6 -2°; C5-C6-C7-C8 12°; C9-C10-N11-H25 157°	0.017
3	C1-C2-O3-C4 -22°; C2-O3-C4-C5 -152°; O3-C4-C5-C6 -5°; C5-C6-C7-C8 -174°; C9-C10-N11-H25 156°	0.030
4	C1-C2-O3-C4 13°; C2-O3-C4-C5 -88°; O3-C4-C5-C6 -5°; C5-C6-C7-C8 5°; C9-C10-N11-H25 -158°	0.034
5	C1-C2-O3-C4 1°; C2-O3-C4-C5 -79°; O3-C4-C5-C6 135°; C5-C6-C7-C8 -11°; C9-C10-N11-H25 -26°	0.050

**C=CO[C@H](/C=C\c1ccc(N)cc1)[S@](C)=O**

conformer	shape	energy above the lowest (eV)
1	C1-C2-O3-C4 1°; C2-O3-C4-C5 -82°; O3-C4-C5-C6 133°; C5-C6-C7-C8 -136°; C9-C10-N11-H25 -27°	0.000
2	C1-C2-O3-C4 179°; C2-O3-C4-C5 -160°; O3-C4-C5-C6 144°; C5-C6-C7-C8 34°; C9-C10-N11-H25 156°	0.072
3	C1-C2-O3-C4 180°; C2-O3-C4-C5 -73°; O3-C4-C5-C6 133°; C5-C6-C7-C8 -138°; C9-C10-N11-H25 -26°	0.077
4	C1-C2-O3-C4 179°; C2-O3-C4-C5 -73°; O3-C4-C5-C6 133°; C5-C6-C7-C8 -139°; C9-C10-N11-H25 158°	0.084
5	C1-C2-O3-C4 -1°; C2-O3-C4-C5 -161°; O3-C4-C5-C6 107°; C5-C6-C7-C8 143°; C9-C10-N11-H25 26°	0.096

**O=C(Nc1ccccc1)c1ccoc1**

conformer	shape	energy above the lowest (eV)
1	O1-C2-N3-C4 0°; C2-N3-C4-C5 -179°; O1-C2-C10-C11 180°	0.000
2	O1-C2-N3-C4 0°; C2-N3-C4-C5 -180°; O1-C2-C10-C11 0°	0.023
3	O1-C2-N3-C4 -160°; C2-N3-C4-C5 -139°; O1-C2-C10-C11 -154°	0.133
4	O1-C2-N3-C4 165°; C2-N3-C4-C5 -52°; O1-C2-C10-C11 -17°	0.135

**Nc1ccc([C@](N)(O)CC(F)F)cc1**

conformer	shape	energy above the lowest (eV)
1	H15-N1-C2-C3 -27°; C4-C5-C6-N7 -39°; C5-C6-N7-H19 -52°; C5-C6-O8-H21 55°; C5-C6-C9-C10 67°	0.000
2	H15-N1-C2-C3 -27°; C4-C5-C6-N7 140°; C5-C6-N7-H19 -168°; C5-C6-O8-H21 -167°; C5-C6-C9-C10 -166°	0.003
3	H15-N1-C2-C3 -157°; C4-C5-C6-N7 165°; C5-C6-N7-H19 -177°; C5-C6-O8-H21 67°; C5-C6-C9-C10 -52°	0.036
4	H15-N1-C2-C3 -157°; C4-C5-C6-N7 -38°; C5-C6-N7-H19 176°; C5-C6-O8-H21 -169°; C5-C6-C9-C10 -179°	0.039
5	H15-N1-C2-C3 26°; C4-C5-C6-N7 -61°; C5-C6-N7-H19 31°; C5-C6-O8-H21 84°; C5-C6-C9-C10 65°	0.071

**CS[C@H]1CC[C@@H]1c1ccc(C(F)(F)F)cc1**

conformer	shape	energy above the lowest (eV)
1	C1-S2-C3-C4 178°; C5-C6-C7-C8 -51°; C9-C10-C11-F12 32°	0.000
2	C1-S2-C3-C4 73°; C5-C6-C7-C8 -148°; C9-C10-C11-F12 -31°	0.016
3	C1-S2-C3-C4 -60°; C5-C6-C7-C8 32°; C9-C10-C11-F12 -24°	0.019
4	C1-S2-C3-C4 -56°; C5-C6-C7-C8 31°; C9-C10-C11-F12 -27°	0.019
5	C1-S2-C3-C4 -172°; C5-C6-C7-C8 -39°; C9-C10-C11-F12 32°	0.090

**CO/C=C/C=C\c1ccc(N)cc1**

conformer	shape	energy above the lowest (eV)
1	C1-O2-C3-C4 0°; C3-C4-C5-C6 177°; C5-C6-C7-C8 142°; C9-C10-N11-H23 -27°	0.000
2	C1-O2-C3-C4 179°; C3-C4-C5-C6 -176°; C5-C6-C7-C8 37°; C9-C10-N11-H23 25°	0.094
3	C1-O2-C3-C4 -168°; C3-C4-C5-C6 176°; C5-C6-C7-C8 144°; C9-C10-N11-H23 -27°	0.094
4	C1-O2-C3-C4 -1°; C3-C4-C5-C6 -43°; C5-C6-C7-C8 145°; C9-C10-N11-H23 -27°	0.183
5	C1-O2-C3-C4 -179°; C3-C4-C5-C6 -36°; C5-C6-C7-C8 135°; C9-C10-N11-H23 155°	0.249